Proton affinities (calculated, isolated molecules, 298.15 K, machine-learned potential, ±0.5 kcal/mol):

CC(C)CC(=O)CC=O

| ion formed | atom | proton affinity (kcal/mol) |
| --- | --- | --- |
| CC(C)CC(=[OH+])CC=O | O | 205.0 |

CS(=O)(=O)c1oc(-c2ccccc2)cc1[N+](=O)[O-]

| ion formed | atom | proton affinity (kcal/mol) |
| --- | --- | --- |
| CS(=O)(=[OH+])c1oc(-c2ccccc2)cc1[N+](=O)[O-] | O | 198.2 |

CC(C)CC(C)CS(C)(=O)=O

| ion formed | atom | proton affinity (kcal/mol) |
| --- | --- | --- |
| CC(C)CC(C)CS(C)(=O)=[OH+] | O | 197.4 |

NCc1ccc(-c2ccccc2)o1

| ion formed | atom | proton affinity (kcal/mol) |
| --- | --- | --- |
| [NH3+]Cc1ccc(-c2ccccc2)o1 | N | 219.8 |

N#CC(C#N)CCF

| ion formed | atom | proton affinity (kcal/mol) |
| --- | --- | --- |
| N#CC(C#[NH+])CCF | N | 179.6 |

NC(=O)C1CCC(S)CC1

| ion formed | atom | proton affinity (kcal/mol) |
| --- | --- | --- |
| NC(=[OH+])C1CCC(S)CC1 | O | 215.0 |
| NC(=O)C1CCC([SH2+])CC1 | S | 194.2 |

CC(=O)Oc1cccc(OC[N+](=O)[O-])c1

| ion formed | atom | proton affinity (kcal/mol) |
| --- | --- | --- |
| CC(=[OH+])Oc1cccc(OC[N+](=O)[O-])c1 | O | 199.3 |
| CC(=O)Oc1cccc([OH+]C[N+](=O)[O-])c1 | O | 179.8 |